Geometry, computed (gas phase, Å, at the energy minimum):

CC(=O)OCOC(=O)CC(=O)O, C6H8O6

Rotational constants (GHz): 1.303, 0.697, 0.542

20
CC(=O)OCOC(=O)CC(=O)O
H -1.06 -1.51 -3.06
C 0.57 -1.12 -1.74
O -1.35 -0.88 1.95
H 0.23 -0.46 -3.72
O -0.05 3.36 1.18
H -0.91 0.16 -2.50
C -0.29 2.07 0.89
O -0.59 1.68 -0.21
C -0.35 -0.71 -2.84
H 0.83 1.36 2.55
C 0.59 -1.95 0.45
C -0.16 1.20 2.12
C -0.35 -0.24 1.74
H 1.60 -2.30 0.24
O -0.13 -1.73 -0.74
H 0.01 -2.64 1.04
O 1.75 -0.93 -1.69
H -0.91 1.50 2.84
H -0.17 3.85 0.36
O 0.76 -0.71 1.13

CN(CCN)C(=O)CC(=O)O, C6H12N2O3

Rotational constants (GHz): 1.760, 0.665, 0.553

23
CN(CCN)C(=O)CC(=O)O
N -0.32 -0.91 -2.03
H 0.72 -1.51 2.33
C 0.44 1.74 0.00
O 1.82 0.24 1.27
H -0.91 -2.10 1.91
H 0.56 -1.24 -1.65
H 0.47 -2.46 0.86
O 1.25 3.92 -0.45
C 0.03 -1.71 1.52
H -0.48 2.20 0.38
C 0.73 0.45 0.74
H -0.41 -1.32 -2.95
H -1.39 -2.36 -0.87
H -2.31 -0.73 0.70
H -1.68 0.60 -0.26
H 2.61 1.65 0.96
C -1.44 -1.31 -1.18
C -1.49 -0.42 0.05
H -2.36 -1.18 -1.74
N -0.26 -0.47 0.81
O 2.66 2.57 0.60
C 1.50 2.85 0.04
H 0.26 1.51 -1.05

SC/C=C/C1CC1, C6H10S

Rotational constants (GHz): 5.509, 0.860, 0.816

17
SC/C=C/C1CC1
S 0.52 0.01 -3.46
H 1.72 0.53 1.08
H -1.76 -0.42 -0.18
C -0.39 -0.05 1.48
C -0.20 -1.14 -2.24
C -0.18 1.41 1.81
H 0.21 -2.11 -2.52
H 1.24 -0.82 -0.60
H -1.28 -1.18 -2.36
C 0.18 -0.79 -0.84
H 1.36 0.17 2.83
H -0.01 1.12 -2.93
C 0.98 0.45 1.86
H -0.91 -0.61 2.24
H -0.57 1.78 2.74
H -0.20 2.11 0.99
C -0.71 -0.44 0.09